Geometry (calculated, gas phase, Å, at the energy minimum):

15
C4H6BrN3O
C 1.6992 0.8857 1.0278
H 2.5898 -0.3683 -0.4733
Br 3.1475 0.5766 2.2805
H 0.7903 0.9607 1.6131
H 1.9156 1.8206 0.5220
N -2.7243 -0.4278 -0.5962
N -0.9978 -0.6043 0.6252
N -2.3042 -0.7270 0.6297
C 1.6457 -0.2698 0.0544
C -0.6052 -0.2286 -0.6118
O 0.6730 -0.0150 -0.9648
C -1.7051 -0.1048 -1.4266
H -1.8313 0.1639 -2.4570
H -3.7075 -0.4638 -0.7960
H 1.4142 -1.1982 0.5731
SMILES: BrCCOc1c[nH]nn1

13
C3H5BrN4
N 1.3406 0.5102 0.8883
Br -3.5072 -0.7967 0.2560
N 2.3518 0.9345 0.1487
C -1.8045 0.0661 -0.0979
H 3.1029 1.4919 0.5180
N 2.3138 0.5586 -1.1130
H -0.7041 -1.1007 1.3337
H -1.7982 0.3068 -1.1558
C 0.6430 -0.1764 -0.0086
H -0.7100 -1.7699 -0.3020
H -1.7990 0.9781 0.4901
N 1.2229 -0.1523 -1.2341
C -0.6520 -0.8503 0.2766
SMILES: BrCCc1nn[nH]n1